**Conformers (computed, isolated molecules, atoms numbered as in the SMILES, hydrogens last, ±0.1 kcal/mol)**

**O=[N+]([O-])[C@@]1(O)CSC[C@@H]2[C@@H](O)[C@]21O**

| conformer | shape | energy above the lowest (kcal/mol) |
| --- | --- | --- |
| 1 | O1-N2-C4-O5 -165°; N2-C4-O5-H14 -80°; C9-C10-O11-H21 31°; C10-C12-O13-H22 -138°; hydrogen bond O11-H···O1 2.13 Å | 0.00 |
| 2 | O1-N2-C4-O5 35°; N2-C4-O5-H14 -64°; C9-C10-O11-H21 -74°; C10-C12-O13-H22 -142° | 0.81 |
| 3 | O1-N2-C4-O5 -143°; N2-C4-O5-H14 -37°; C9-C10-O11-H21 144°; C10-C12-O13-H22 108°; N2 on C4 axial; O5 on C4 equatorial; C10 on C9 equatorial; C10 on C12 equatorial; O13 on C12 axial; hydrogen bond O5-H···O3 2.04 Å | 2.08 |
| 4 | O1-N2-C4-O5 -152°; N2-C4-O5-H14 -33°; C9-C10-O11-H21 -75°; C10-C12-O13-H22 106°; N2 on C4 axial; O5 on C4 equatorial; C10 on C9 equatorial; C10 on C12 equatorial; O13 on C12 axial; hydrogen bond O5-H···O3 1.98 Å | 2.38 |
| 5 | O1-N2-C4-O5 -85°; N2-C4-O5-H14 -169°; C9-C10-O11-H21 55°; C10-C12-O13-H22 48°; N2 on C4 axial; O5 on C4 equatorial; C10 on C9 equatorial; C10 on C12 equatorial; O13 on C12 axial; hydrogen bond O11-H···O3 1.91 Å | 4.12 |

**O=[N+]([O-])[C@@]1(O)CSC[C@H]2[C@@H](O)[C@@]21O**

| conformer | shape | energy above the lowest (kcal/mol) |
| --- | --- | --- |
| 1 | O1-N2-C4-O5 143°; N2-C4-O5-H14 50°; C9-C10-O11-H21 52°; C10-C12-O13-H22 -107°; N2 on C4 equatorial; O5 on C4 axial; C10 on C9 equatorial; C10 on C12 equatorial; O13 on C12 axial; hydrogen bond O11-H···O13 2.07 Å; hydrogen bond O13-H···O1 2.00 Å | 0.00 |
| 2 | O1-N2-C4-O5 43°; N2-C4-O5-H14 -42°; C9-C10-O11-H21 -65°; C10-C12-O13-H22 -18°; N2 on C4 equatorial; O5 on C4 axial; C10 on C9 equatorial; C10 on C12 equatorial; O13 on C12 axial; hydrogen bond O5-H···O1 2.09 Å; hydrogen bond O13-H···O11 1.99 Å | 2.38 |
| 3 | O1-N2-C4-O5 45°; N2-C4-O5-H14 -43°; C9-C10-O11-H21 176°; C10-C12-O13-H22 -10°; N2 on C4 equatorial; O5 on C4 axial; C10 on C9 equatorial; C10 on C12 equatorial; O13 on C12 axial; hydrogen bond O5-H···O1 2.11 Å; hydrogen bond O13-H···O11 2.00 Å | 2.65 |

**O=[N+]([O-])[C@@]1(O)CSC[C@H]2[C@H](O)[C@@]21O**

| conformer | shape | energy above the lowest (kcal/mol) |
| --- | --- | --- |
| 1 | O1-N2-C4-O5 140°; N2-C4-O5-H14 48°; C9-C10-O11-H21 -43°; C10-C12-O13-H22 -100°; N2 on C4 equatorial; O5 on C4 axial; C10 on C9 equatorial; C10 on C12 equatorial; O13 on C12 axial; hydrogen bond O13-H···O1 2.12 Å | 0.00 |
| 2 | O1-N2-C4-O5 110°; N2-C4-O5-H14 -87°; C9-C10-O11-H21 79°; C10-C12-O13-H22 -90°; N2 on C4 equatorial; O5 on C4 axial; C10 on C9 equatorial; C10 on C12 equatorial; O13 on C12 axial; hydrogen bond O5-H···O11 2.21 Å; hydrogen bond O13-H···O1 2.20 Å | 0.17 |
| 3 | O1-N2-C4-O5 8°; N2-C4-O5-H14 -74°; C9-C10-O11-H21 79°; C10-C12-O13-H22 -121°; N2 on C4 equatorial; O5 on C4 axial; C10 on C9 equatorial; C10 on C12 equatorial; O13 on C12 axial; hydrogen bond O13-H···O3 1.96 Å | 1.09 |

**O=S(=O)(Nc1ccnc2c1CCOCC2)[C@@H]1CCO[C@H]2NCN[C@@H]21**

| conformer | shape | energy above the lowest (kcal/mol) |
| --- | --- | --- |
| 1 | O1-S2-N4-C5 177°; S2-N4-C5-C6 59°; O1-S2-C16-C17 84°; hydrogen bond N23-H···O1 2.17 Å | 0.00 |
| 2 | O1-S2-N4-C5 -55°; S2-N4-C5-C6 65°; O1-S2-C16-C17 -36°; S2 on C16 axial; N21 on C20 equatorial; N23 on C24 equatorial; hydrogen bond N23-H···O3 2.26 Å | 0.39 |
| 3 | O1-S2-N4-C5 -55°; S2-N4-C5-C6 33°; O1-S2-C16-C17 -55°; S2 on C16 axial; N21 on C20 equatorial; N23 on C24 equatorial | 0.98 |
| 4 | O1-S2-N4-C5 -175°; S2-N4-C5-C6 -26°; O1-S2-C16-C17 37°; S2 on C16 axial; N21 on C20 equatorial; N23 on C24 equatorial; hydrogen bond N23-H···O3 2.23 Å | 1.59 |
| 5 | O1-S2-N4-C5 179°; S2-N4-C5-C6 -11°; O1-S2-C16-C17 33°; S2 on C16 axial; N21 on C20 equatorial; N23 on C24 equatorial; hydrogen bond N23-H···O3 2.19 Å | 1.70 |

**C#C/C=C/[C@@]1(OCC)CCc2cccc(OC)c2CC1**

| conformer | shape | energy above the lowest (kcal/mol) |
| --- | --- | --- |
| 1 | C3-C4-C5-O6 18°; C4-C5-O6-C7 72°; C5-O6-C7-C8 -166°; C14-C15-O16-C17 -1° | 0.00 |
| 2 | C3-C4-C5-O6 113°; C4-C5-O6-C7 -69°; C5-O6-C7-C8 166°; C14-C15-O16-C17 1° | 1.66 |
| 3 | C3-C4-C5-O6 -21°; C4-C5-O6-C7 -62°; C5-O6-C7-C8 -110°; C14-C15-O16-C17 -1° | 1.91 |
| 4 | C3-C4-C5-O6 -17°; C4-C5-O6-C7 -74°; C5-O6-C7-C8 168°; C14-C15-O16-C17 -1° | 2.91 |
| 5 | C3-C4-C5-O6 18°; C4-C5-O6-C7 74°; C5-O6-C7-C8 -167°; C14-C15-O16-C17 1° | 3.06 |

**C[C@@H](CC(C)(C)C)c1ccccc1**

| conformer | shape | energy above the lowest (kcal/mol) |
| --- | --- | --- |
| 1 | C1-C2-C3-C4 -171°; C2-C3-C4-C5 169°; C1-C2-C8-C9 -66° | 0.00 |
| 2 | C1-C2-C3-C4 -97°; C2-C3-C4-C5 -66°; C1-C2-C8-C9 114° | 1.42 |
| 3 | C1-C2-C3-C4 -63°; C2-C3-C4-C5 80°; C1-C2-C8-C9 -58° | 1.99 |